**Reaction energies, computed (gas phase, 298.15 K, from a machine-learned potential, ±0.6 kcal/mol)**

reaction	heat of reaction (kcal/mol)
CSCNC(=O)CO + methane, C = ethanol, CCO + CSCNC=O	9.5
CSCNC(=O)CO + water, O = CSCN + O=C(O)CO	6.5
CSCNC(=O)CO + chlorine, ClCl = O=C(CO)NCSCCl + hydrogen chloride, Cl	-26.6
CSCNC(=O)CO + chlorine, ClCl = CSC(Cl)NC(=O)CO + hydrogen chloride, Cl	-27.3
CSCNC(=O)CO + hydrogen peroxide, OO = CS(=O)CNC(=O)CO + water, O	-52.6
CSCNC(=O)CO + methane, C = methanol, CO + CSCNC(C)=O	6.2
CSCNC(=O)CO = CSCNC(=O)C=O + hydrogen, [H][H]	21.1
CSCNC(=O)CSC + methane, C = CCSC + CSCNC=O	10.6
CSCNC(=O)CSC + water, O = CSCC(=O)O + CSCN	8.7
CSCNC(=O)CSC + methane, C = dimethyl sulfide, CSC + CSCNC(C)=O	4.7
CSCNC(=O)CSC + hydrogen peroxide, OO = CSCNC(=O)CS(C)=O + water, O	-54.5
CSCNC(=O)CSC + chlorine, ClCl = CSCC(=O)NCSCCl + hydrogen chloride, Cl	-26.9
CSCNC(=O)CSC + hydrogen peroxide, OO = CSCC(=O)NCS(C)=O + water, O	-51.6
CSCNC(=O)CSC + chlorine, ClCl = CSCNC(=O)CSCCl + hydrogen chloride, Cl	-25.8
CSCNC(C)=O + chlorine, ClCl = CSCNC(=O)CCl + hydrogen chloride, Cl	-26.7
CSCNC(C)=O + methane, C = ethane, CC + CSCNC=O	9.0
CSCNC(C)=O + chlorine, ClCl = CC(=O)NCSCCl + hydrogen chloride, Cl	-27.5
CSCNC(C)=O + water, O = acetic acid, CC(=O)O + CSCN	5.1
CSCNC(C)=O + hydrogen peroxide, OO = CC(=O)NCS(C)=O + water, O	-53.1
N#CCC(=O)NCCN + chlorine, ClCl = N#CC(Cl)C(=O)NCCN + hydrogen chloride, Cl	-20.5
N#CCC(=O)NCCN + methane, C = CCNC(=O)CC#N + methylamine, CN	6.0
N#CCC(=O)NCCN + methane, C = CCC#N + NCCNC=O	7.3
N#CCC(=O)NCCN + water, O = NCCNC(=O)CC(N)=O	-20.5
N#CCC(=O)NCCN + water, O = N#CCC(=O)O + NCCN	11.4
N#CCC(=O)NCCN + chlorine, ClCl = N#CCC(=O)NC(Cl)CN + hydrogen chloride, Cl	-29.6
N#CCC(=O)NCF + water, O = N#CCC(=O)O + NCF	3.9
N#CCC(=O)NCF + water, O = NC(=O)CC(=O)NCF	-20.8
N#CCC(=O)NCF + methane, C = hydrogen cyanide, C#N + CCC(=O)NCF	8.2
N#CCC(=O)NCF + chlorine, ClCl = N#CC(Cl)C(=O)NCF + hydrogen chloride, Cl	-19.0
N#CCC(=O)NCF + chlorine, ClCl = N#CCC(=O)NC(F)Cl + hydrogen chloride, Cl	-28.2
N#CCC(=O)NCF + methane, C = acetonitrile, CC#N + CC(=O)NCF	-0.7
N#CCC(=O)NCS + methane, C = acetonitrile, CC#N + CC(=O)NCS	-0.2
N#CCC(=O)NCS + chlorine, ClCl = N#CC(Cl)C(=O)NCS + hydrogen chloride, Cl	-19.6
N#CCC(=O)NCS + methane, C = CCC#N + O=CNCS	7.0
N#CCC(=O)NCS + chlorine, ClCl = N#CCC(=O)NC(S)Cl + hydrogen chloride, Cl	-25.6
N#CCC(=O)NCS + water, O = N#CCC(=O)O + NCS	8.6
N#CCC(=O)NCS + water, O = NC(=O)CC(=O)NCS	-20.6
N#CCNC(=O)CBr + methane, C = hydrogen cyanide, C#N + CCNC(=O)CBr	3.9
N#CCNC(=O)CBr + methane, C = acetonitrile, CC#N + CNC(=O)CBr	-2.1
N#CCNC(=O)CBr + water, O = NC(=O)CNC(=O)CBr	-23.1
N#CCNC(=O)CBr + water, O = N#CCN + O=C(O)CBr	6.5
N#CCNC(=O)CBr + chlorine, ClCl = N#CC(Cl)NC(=O)CBr + hydrogen chloride, Cl	-24.7
N#CCNC(=O)CBr + ammonia, N = N#CCNC(=O)CN + hydrogen bromide, Br	0.9
N#CCNC(=O)CBr + hydrogen chloride, Cl = N#CCNC(=O)CCl + hydrogen bromide, Br	1.9
N#CCNC(=O)CBr + chlorine, ClCl = N#CCNC(=O)C(Cl)Br + hydrogen chloride, Cl	-22.9
N#CCNC(=O)CC=O + methane, C = propanal, CCC=O + N#CCNC=O	8.6
N#CCNC(=O)CC=O + hydrogen cyanide, C#N = N#CCNC(=O)CC(O)C#N	-14.4
N#CCNC(=O)CC=O + methanol, CO = COC(O)CC(=O)NCC#N	-12.7
N#CCNC(=O)CC=O + hydrogen peroxide, OO = N#CCNC(=O)CC(=O)O + water, O	-88.7
N#CCNC(=O)CC=O + water, O = NC(=O)CNC(=O)CC=O	-22.8
N#CCNC(=O)CC=O + water, O = N#CCN + O=CCC(=O)O	5.7
N#CCNC(=O)CC=O + methylamine, CN = CN=CCC(=O)NCC#N + water, O	-7.0
N#CCNC(=O)CC=O + hydroxylamine, NO = N#CCNC(=O)CC=NO + water, O	-13.7